Calculated positions (Å), relaxed positions (Å), forces (meV/Å, ±9) and work on the way back, half of force times distance (meV), distorted molecules. Atoms in the order of the SMILES, hydrogens last

## C[S@@](=O)c1nccc(N)n1

17
positions, relaxed positions, forces, work
C -0.700 -1.253 2.723 -0.730 -1.245 2.600 4122 981 -3112 133
S 0.110 -2.225 1.154 0.061 -2.093 1.221 5861 6170 4694 421
O -0.913 -2.867 0.527 -0.978 -2.893 0.548 -6646 -4443 -4008 232
C 0.331 -0.361 0.136 0.333 -0.565 0.272 1766 -7715 9122 1409
N 1.187 0.212 0.813 1.199 0.276 0.821 6206 7922 2598 301
C 1.541 1.518 0.260 1.437 1.374 0.086 -9458 -10706 -6299 1811
C 0.658 1.465 -1.152 0.841 1.605 -1.133 13021 15908 5682 2359
C -0.091 0.674 -1.682 -0.051 0.627 -1.599 -3146 -7724 3052 245
N -0.712 0.754 -2.746 -0.729 0.753 -2.767 -4498 -477 -9592 139
N -0.306 -0.396 -0.825 -0.302 -0.476 -0.881 -6222 -151 -9715 266
H 0.045 -0.493 3.057 -0.042 -0.505 2.999 -1105 -583 -216 58
H -1.145 -1.854 3.375 -0.954 -2.008 3.341 -546 -3062 3367 126
H -1.538 -1.002 2.199 -1.648 -0.789 2.235 -1998 2153 -1671 309
H 2.105 2.162 0.700 2.137 2.086 0.502 3438 4059 2253 -322
H 1.024 2.552 -1.737 1.053 2.498 -1.704 -1437 -3081 1165 82
H -1.221 -0.166 -3.119 -1.207 -0.067 -3.096 1628 3076 1046 176
H -0.421 1.541 -3.437 -0.421 1.421 -3.446 -986 -2328 1634 132

Sum of the work: 7876 meV. Energy above the relaxed shape: 8283 meV

## COP(=O)(OC)OCC(=O)CS

23
positions, relaxed positions, forces, work
C 3.094 -0.507 -1.324 3.122 -0.537 -1.359 1193 -2630 -4211 130
O 1.824 -0.108 -1.673 1.820 -0.097 -1.767 -831 827 -2538 125
P 0.529 -0.435 -0.930 0.552 -0.455 -0.926 -489 -1301 -786 6
O -0.725 0.022 -1.499 -0.683 0.057 -1.503 -183 598 -254 7
O 0.630 -1.982 -0.760 0.702 -2.002 -0.747 1636 523 -996 47
C -0.345 -2.673 -0.084 -0.334 -2.729 -0.059 177 -2633 1910 99
O 0.882 0.082 0.462 0.834 0.101 0.540 -1035 2499 3955 203
C 0.083 1.233 1.021 0.097 1.241 0.958 1580 -16 -2116 78
C -1.338 0.863 1.260 -1.345 0.882 1.284 -179 -1079 857 1
O -1.644 -0.278 1.555 -1.673 -0.254 1.527 -151 865 -338 17
C -2.296 2.009 1.248 -2.341 2.014 1.294 -2398 604 2400 111
S -2.529 2.776 -0.340 -2.536 2.723 -0.373 409 -652 -1155 35
H 3.209 -1.630 -1.461 3.197 -1.616 -1.460 -133 1325 260 10
H 3.239 -0.249 -0.384 3.311 -0.245 -0.327 1142 1021 4378 168
H 3.833 -0.015 -1.997 3.829 -0.047 -2.018 -690 -263 517 0
H 0.006 -3.762 -0.038 -0.058 -3.775 -0.123 -906 1351 -604 46
H -0.367 -2.407 0.982 -0.389 -2.404 0.976 -241 398 -362 4
H -1.295 -2.505 -0.553 -1.289 -2.557 -0.549 -559 -340 -46 7
H 0.521 1.588 1.971 0.571 1.604 1.870 116 -447 -576 28
H 0.138 2.035 0.230 0.122 2.031 0.209 -62 -592 1076 -10
H -3.330 1.659 1.629 -3.284 1.635 1.674 1782 205 -524 27
H -2.007 2.831 1.992 -1.988 2.829 1.928 3 -1119 -1044 35
H -2.292 1.601 -1.025 -2.242 1.599 -1.046 -184 853 195 -8

Sum of the work: 1166 meV. Energy above the relaxed shape: 1140 meV

## COC/C=C/[C@@H]1C[C@@H]1C=O

22
positions, relaxed positions, forces, work
C 0.795 2.908 2.351 0.839 2.900 2.339 1996 -98 -509 47
O 0.654 1.980 1.330 0.680 1.977 1.287 509 -356 -894 26
C -0.659 1.580 1.173 -0.653 1.551 1.176 31 -2304 605 34
C -0.791 0.541 0.067 -0.803 0.575 0.058 -808 1911 1533 30
C 0.190 0.166 -0.697 0.197 0.154 -0.715 403 -1222 -1370 21
C 0.040 -0.789 -1.825 0.042 -0.806 -1.834 331 40 -373 2
C -0.999 -1.836 -1.837 -1.043 -1.819 -1.867 -3184 80 -1537 94
C 0.376 -2.272 -1.678 0.388 -2.284 -1.671 2033 -1345 1008 24
C 0.726 -2.805 -0.298 0.756 -2.794 -0.340 2614 -1746 -2939 91
O 1.559 -3.711 -0.158 1.543 -3.694 -0.155 -1548 1429 139 25
H 0.254 3.791 2.126 0.231 3.795 2.175 -866 938 127 15
H 1.862 3.173 2.327 1.888 3.177 2.369 -344 -2 288 2
H 0.566 2.473 3.300 0.556 2.456 3.298 -419 -87 785 2
H -0.969 1.082 2.126 -0.982 1.088 2.118 -207 346 -429 4
H -1.299 2.415 1.007 -1.314 2.412 1.002 -710 758 -276 5
H -1.784 0.214 -0.112 -1.812 0.210 -0.107 -797 -366 -88 12
H 1.154 0.535 -0.516 1.190 0.547 -0.539 1232 541 184 23
H 0.336 -0.423 -2.810 0.357 -0.421 -2.797 -57 43 364 2
H -1.527 -2.081 -2.803 -1.509 -2.061 -2.810 744 373 1123 6
H -1.705 -1.881 -0.997 -1.690 -1.889 -1.005 571 -100 -207 6
H 0.923 -2.779 -2.504 0.885 -2.773 -2.495 -610 474 798 17
H 0.264 -2.322 0.505 0.253 -2.302 0.511 -910 695 1667 17

Sum of the work: 505 meV. Energy above the relaxed shape: 499 meV

## O=C(C[C@@H](O)Cl)CC(F)(F)F

17
positions, relaxed positions, forces, work
O 1.253 0.959 -0.978 1.247 0.941 -0.956 -80 -255 612 9
C 0.366 0.328 -0.444 0.323 0.315 -0.481 -1646 -370 -1512 66
C 0.331 -0.092 0.996 0.312 -0.081 0.980 737 1314 -526 4
C 0.863 1.043 1.856 0.832 1.037 1.869 -2229 -949 1460 47
O 2.095 1.406 1.618 2.118 1.418 1.607 2090 857 -1565 38
Cl -0.368 2.443 1.691 -0.334 2.440 1.699 251 -219 -24 4
C -0.912 -0.064 -1.330 -0.858 -0.060 -1.355 3871 279 -519 112
C -1.056 -1.523 -1.450 -1.061 -1.550 -1.476 -910 -2013 -1328 47
F -1.439 -2.138 -0.329 -1.422 -2.111 -0.314 166 222 196 6
F -2.017 -1.845 -2.384 -2.016 -1.828 -2.364 783 487 738 12
F 0.073 -2.140 -1.872 0.057 -2.163 -1.877 -410 579 354 -4
H 0.966 -0.940 1.103 0.971 -0.947 1.093 646 -764 174 3
H -0.646 -0.360 1.293 -0.685 -0.372 1.298 -999 -230 255 21
H 0.781 0.761 2.910 0.765 0.766 2.917 -105 233 -176 1
H 2.194 1.485 0.638 2.207 1.490 0.645 99 4 746 3
H -0.657 0.319 -2.329 -0.687 0.339 -2.350 -392 -45 324 2
H -1.755 0.375 -0.932 -1.768 0.368 -0.935 -1873 870 791 8

Sum of the work: 379 meV. Energy above the relaxed shape: 379 meV

## CP(C)[C@@H](CO)COc1ccccc1

31
positions, relaxed positions, forces, work
C 1.074 -1.059 4.066 1.076 -1.051 4.050 -288 2295 -1082 18
P 1.694 -0.424 2.436 1.709 -0.447 2.435 528 -825 125 13
C 2.095 -2.081 1.697 2.142 -2.079 1.703 2745 870 982 68
C 0.112 -0.168 1.551 0.089 -0.142 1.571 -512 1774 544 34
C -0.620 1.057 2.207 -0.615 1.069 2.186 578 835 -1191 19
O -1.989 1.140 1.872 -1.988 1.139 1.856 -116 -294 -251 2
C 0.362 0.073 0.071 0.358 0.069 0.094 -29 280 329 3
O -0.897 0.290 -0.571 -0.884 0.304 -0.568 537 -24 -545 3
C -0.821 0.500 -1.942 -0.843 0.525 -1.916 -2603 403 1753 56
C 0.319 0.588 -2.651 0.329 0.586 -2.662 1392 70 -1526 15
C 0.258 0.833 -4.023 0.250 0.821 -4.035 -1727 140 -656 10
C -0.978 1.004 -4.685 -0.975 0.993 -4.660 441 -280 2171 29
C -2.150 0.954 -3.919 -2.143 0.929 -3.900 522 -272 1197 17
C -2.081 0.721 -2.523 -2.081 0.695 -2.536 1293 -145 -2225 16
H 1.848 -1.533 4.566 1.902 -1.520 4.584 1614 -743 976 48
H 0.311 -1.751 3.910 0.273 -1.778 3.930 -1473 -1133 -205 41
H 0.715 -0.213 4.654 0.721 -0.222 4.659 12 -201 89 1
H 2.508 -1.950 0.705 2.522 -1.960 0.690 -90 -53 -278 2
H 2.935 -2.540 2.299 2.937 -2.523 2.301 -793 538 -517 3
H 1.316 -2.771 1.707 1.289 -2.759 1.690 -1592 -1030 -97 16
H -0.515 -1.021 1.705 -0.551 -1.021 1.704 -464 -685 -67 8
H -0.589 1.036 3.289 -0.579 1.019 3.273 148 -142 143 1
H -0.118 2.017 1.860 -0.087 1.980 1.882 -192 -1046 458 21
H -2.031 1.033 0.913 -2.045 1.042 0.901 -74 38 206 -1
H 0.815 -0.815 -0.366 0.837 -0.804 -0.354 243 87 -148 2
H 1.009 0.972 -0.075 1.013 0.936 -0.042 -312 -666 110 13
H 1.287 0.455 -2.228 1.295 0.457 -2.199 411 -75 397 7
H 1.132 0.892 -4.620 1.162 0.870 -4.610 823 -13 -188 12
H -1.045 1.164 -5.720 -1.025 1.177 -5.722 125 198 -1132 4
H -3.105 1.075 -4.394 -3.107 1.059 -4.373 -270 53 -59 -1
H -2.953 0.600 -1.949 -2.978 0.638 -1.935 -877 46 688 17

Sum of the work: 499 meV. Energy above the relaxed shape: 499 meV